## Isomers, calculated (isolated molecules, 298.15 K)

### C9H12BNO3 (±0.01 eV)

isomer,ΔH relative to the lowest isomer listed (eV)
O/N=C(\CB(O)O)Cc1ccccc1,0.000
O/N=C(/CB(O)O)Cc1ccccc1,0.063

### C8H14OSi (±0.009 eV)

isomer,ΔH relative to the lowest isomer listed (eV)
C=C(C)[C@H]1CC[C@@H]([SiH3])C1=O,0.000
C=C(C)[C@H]1CC[C@H]([SiH3])C1=O,0.021

### C7H13NS (±0.008 eV)

isomer,ΔH relative to the lowest isomer listed (eV)
C=C[C@H](N)S/C=C/CC,0.000
C=C[C@H](N)S/C=C\CC,0.047

### C19H27NO2S2 (±0.015 eV)

isomer,ΔH relative to the lowest isomer listed (eV)
O=S(=O)(N[C@H]1CCCC[C@H]2SCC[C@@H]2C1)[C@@H]1CCc2ccccc21,0.000
O=S(=O)(N[C@H]1CCCC[C@H]2SCC[C@@H]2C1)[C@H]1CCc2ccccc21,0.058
O=S(=O)(N[C@H]1CCCC[C@@H]2SCC[C@H]2C1)[C@@H]1CCc2ccccc21,0.138
O=S(=O)(N[C@H]1CCCC[C@H]2SCC[C@H]2C1)[C@H]1CCc2ccccc21,0.163

### C17H23N3O (±0.013 eV)

isomer,ΔH relative to the lowest isomer listed (eV)
CCO[C@H]1CCC[C@H]([C@@H](C)c2cnnc3ncccc23)C1,0.000
CCO[C@H]1CCC[C@@H]([C@@H](C)c2cnnc3ncccc23)C1,0.054
CCO[C@H]1CCC[C@H]([C@H](C)c2cnnc3ncccc23)C1,0.058
CCO[C@H]1CCC[C@@H]([C@H](C)c2cnnc3ncccc23)C1,0.114

### C6H4F3N3O (±0.01 eV)

isomer,ΔH relative to the lowest isomer listed (eV)
O/N=C/c1cnncc1C(F)(F)F,0.000
O/N=C\c1cnncc1C(F)(F)F,0.123

### C11H16O4 (±0.03 eV)

isomer,ΔH relative to the lowest isomer listed (eV)
C=C[C@@H](CC(=O)O)C[C@H](C=C)CC(=O)O,0.000
COCC[C@H](O)[C@@H](O)Oc1ccccc1,0.757
COCCOCOCOc1ccccc1,1.720
COCOCOCc1ccc(OC)cc1,1.740

### C11H15ClN2O4S (±0.013 eV)

isomer,ΔH relative to the lowest isomer listed (eV)
O=S(=O)(c1ccccc1)[C@]1(Cl)CC[C@H](NO)N1CO,0.000
O=S(=O)(c1ccccc1)[C@]1(Cl)CC[C@@H](NO)N1CO,0.054